Electron affinities of radicals, calculated (isolated molecules, 298.15 K, from a machine-learned potential, ±2 kJ/mol)

| radical | anion | electron affinity (kJ/mol) |
| --- | --- | --- |
| CS(=O)[CH]c1cccs1 | CS(=O)[CH-]c1cccs1 | 173 |
| CSN1CC(C)[CH]C1=O | CSN1CC(C)[CH-]C1=O | 174 |
| [CH2]S(=O)Cc1cccs1 | [CH2-]S(=O)Cc1cccs1 | 188 |